# Electron affinities of radicals (computed, isolated molecules, 298.15 K, machine-learned potential, ±2 kJ/mol)

| radical | anion | electron affinity (kJ/mol) |
| --- | --- | --- |
| CC(=O)CC(N)CC[NH] | CC(=O)CC(N)CC[NH-] | 131.4 |
| CC(=O)CC([NH])CCN | CC(=O)CC([NH-])CCN | 134.8 |
| ON=C[N]C#CNc1nc[nH]n1 | ON=C[N-]C#CNc1nc[nH]n1 | 191.0 |
| CC(=O)[CH]C(N)CCN | CC(=O)[CH-]C(N)CCN | 191.3 |
| ON=CNC#C[N]c1nc[nH]n1 | ON=CNC#C[N-]c1nc[nH]n1 | 194.9 |
| [O]N=CNC#CNc1nc[nH]n1 | [O-]N=CNC#CNc1nc[nH]n1 | 198.3 |
| [CH2]C(=O)CC(N)CCN | [CH2-]C(=O)CC(N)CCN | 208.5 |
| [CH2]S(=O)(=O)c1cccc(C(=O)NCO)c1 | [CH2-]S(=O)(=O)c1cccc(C(=O)NCO)c1 | 258.7 |
| CS(=O)(=O)c1cccc(C(=O)NC[O])c1 | CS(=O)(=O)c1cccc(C(=O)NC[O-])c1 | 291.1 |
| ON=CNC#CNC1=N[N]C=N1 | ON=CNC#CNc1nc[n-]n1 | 294.3 |
| C#CC1Nc2nc(C(Oc3ncncn3)B([O])O)nnc21 | C#CC1Nc2nc(C(Oc3ncncn3)B([O-])O)nnc21 | 333.1 |
| CS(=O)(=O)c1cccc(C(=O)[N]CO)c1 | CS(=O)(=O)c1cccc(C(=O)[N-]CO)c1 | 349.0 |
| C#CC1[N]c2nc(C(Oc3ncncn3)B(O)O)nnc21 | C#CC1[N-]c2nc(C(Oc3ncncn3)B(O)O)nnc21 | 378.8 |
| [C]#CC1Nc2nc(C(Oc3ncncn3)B(O)O)nnc21 | [C-]#CC1Nc2nc(C(Oc3ncncn3)B(O)O)nnc21 | 395.1 |